**Calculated enthalpies of isomers (gas phase, 298.15 K)**

C6H8O3S (±0.009 eV)

isomer: relative enthalpy (eV)
COC(=O)CC(=O)/C=C/S: 0.070
COC(=O)CC(=O)/C=C\S: 0.000

C11H11NO3 (±0.03 eV)

C#CCC[C@H](O)c1ccc([N+](=O)[O-])cc1: 4.844
C=C(C)[C@H]1O[C@@H]1c1ccc([N+](=O)[O-])cc1: 4.626
Cc1ccc([C@H](C=O)/C=C/[N+](=O)[O-])cc1: 3.948
CCC(=O)/C=C/c1ccc([N+](=O)[O-])cc1: 3.493
O=C1CCC[C@H]1c1ccc([N+](=O)[O-])cc1: 3.034
CC(=O)OC(=C=O)Cc1ccc(N)cc1: 1.294
CC(=O)[C@H]1C(=O)N[C@@H]1Oc1ccccc1: 0.973
N#Cc1ccc([C@H](O)C(=O)CCO)cc1: 0.914
N#CCCOC(=O)OCc1ccccc1: 0.508
CC(=O)[C@H](C=O)NC(=O)c1ccccc1: 0.309
C=CCNC(=O)c1cccc(C(=O)O)c1: 0.010
CC(=O)O/C=C\c1cccc(C(N)=O)c1: 0.000

C7H11NO4 (±0.01 eV)

O=C1CC[C@H](CO)C[C@H]1[N+](=O)[O-]: 0.007
O=C1CC[C@H](CO)C[C@@H]1[N+](=O)[O-]: 0.000

C10H18F2N2O2S (±0.03 eV)

CO[C@H]1C[C@@](OC)(C(F)F)C[C@H]2NCS[C@H]2N1: 1.389
CS(=O)(=O)[C@]1(C(F)F)CC[C@H]2NCNC[C@@H]2C1: 0.430
CN(C)COC(=O)[C@H]1CC[C@@](N)(C(F)F)SC1: 0.000

C15H23N5O2S2 (±0.04 eV)

OCNCN1CCC[C@H](NO)[C@H]2CCSC[C@@]21C#Cc1ncsn1: 2.886
O=S(=O)(N[C@H]1CCc2cnncc2NC1)[C@H]1CC[C@H]2CSCN[C@@H]21: 0.000

C2H5F3OSi (±0.014 eV)

CO[SiH2]C(F)(F)F: 1.141
C[SiH2]OC(F)(F)F: 0.000

C16H30FN3O (±0.013 eV)

CCN1CC[C@H](C(C)(C)CNC(=O)[C@@H]2CCNC2)[C@@H](F)C1: 0.278
CCN1CC[C@H](C(C)(C)CNC(=O)[C@H]2CCNC2)[C@H](F)C1: 0.177
CCN1CC[C@H](C(C)(C)CNC(=O)[C@@H]2CCNC2)[C@H](F)C1: 0.126
CCN1CC[C@H](C(C)(C)CNC(=O)[C@H]2CCNC2)[C@@H](F)C1: 0.000

C6H13NO2Si (±0.009 eV)

CC(=O)O/N=C/[Si](C)(C)C: 0.008
CC(=O)O/N=C\[Si](C)(C)C: 0.000